Heats of reaction (computed, gas phase, 298.15 K, from a machine-learned potential, ±1 kcal/mol)

reaction	type	heat of reaction (kcal/mol)	Gibbs energy of reaction (kcal/mol)
COCC1COC(=O)C1c1ccc(OC)cc1 + nitric acid, O[N+](=O)[O-] = COCC1COC(=O)C1c1ccc(OC)cc1[N+](=O)[O-] + water, O	nitration of the aromatic ring with nitric acid	-28.4	-26.2
COCC1COC(=O)C1c1ccc(OC)cc1 + chlorine, ClCl = COCC1COC(=O)C1c1ccc(OC)c(Cl)c1 + hydrogen chloride, Cl	chlorination of the aromatic ring	-27.5	-26.7
COCC1COC(=O)C1c1ccc(OC)cc1 + methane, C = dimethyl ether, COC + COc1ccc(C2C(=O)OCC2C)cc1	exchange of groups with methane	5.9	4.1
COCC1COC(=O)C1c1ccc(OC)cc1 + chlorine, ClCl = COCC1COC(=O)C1(Cl)c1ccc(OC)cc1 + hydrogen chloride, Cl	chlorination of a saturated carbon	-26.5	-25.1